Heats of reaction, computed (gas phase, 298.15 K, ±3 kJ/mol)

{"reaction": "C=CC(O)C(=O)OC[N+](=O)[O-] → C=CC(=O)C(=O)OC[N+](=O)[O-] + [H][H]", "reaction_enthalpy_kj_per_mol": 86}
{"reaction": "C=CC(O)C(=O)OC[N+](=O)[O-] + Br → CC(Br)C(O)C(=O)OC[N+](=O)[O-]", "reaction_enthalpy_kj_per_mol": -84}
{"reaction": "C=CC(O)C(=O)OC[N+](=O)[O-] + C=CC=C → O=C(OC[N+](=O)[O-])C(O)C1CC=CCC1", "reaction_enthalpy_kj_per_mol": -176}
{"reaction": "C=CC(O)C(=O)OC[N+](=O)[O-] + O → O=C(OC[N+](=O)[O-])C(O)CCO", "reaction_enthalpy_kj_per_mol": -50}
{"reaction": "C=CC(O)C(=O)OC[N+](=O)[O-] + O → CC(O)C(O)C(=O)OC[N+](=O)[O-]", "reaction_enthalpy_kj_per_mol": -65}
{"reaction": "C=CC(O)C(=O)OC[N+](=O)[O-] + C → C=C + CC(O)C(=O)OC[N+](=O)[O-]", "reaction_enthalpy_kj_per_mol": 13}
{"reaction": "C=CC(O)C(=O)OC[N+](=O)[O-] + BrBr → O=C(OC[N+](=O)[O-])C(O)C(Br)CBr", "reaction_enthalpy_kj_per_mol": -109}
{"reaction": "C=CC(O)C(=O)OC[N+](=O)[O-] + O → C=CC(O)C(=O)O + O=[N+]([O-])CO", "reaction_enthalpy_kj_per_mol": -4}